## Computed geometry (isolated molecules, Å, at the energy minimum)

### CC(C)[C@H]1C[C@@H](CCc2nccc3cnncc23)[C@H]1C, C17H23N3

43
CC(C)[C@H]1C[C@@H](CCc2nccc3cnncc23)[C@H]1C C17H23N3
C 1.0616 -2.4837 -2.0954
H 0.2167 -1.3020 2.9553
N 1.4368 3.9508 2.4112
H 0.2407 -0.9553 -3.4095
H 1.2323 -2.1595 -4.2359
C -1.3178 1.5269 1.7238
C 0.0166 -0.5783 2.1607
H -0.8740 -2.7159 -1.2227
H 0.6980 1.1620 -0.2129
C -0.7484 3.6663 0.7158
C 0.5078 -2.0119 -3.4347
H -0.7241 0.8072 3.6435
H -3.4708 2.1926 -0.6225
C 0.9162 0.2015 -0.6802
H 0.5106 -4.5573 -2.3571
C -1.8519 3.5004 -0.1420
H -1.1505 -0.3220 -0.9394
C 0.0695 -2.2156 -0.9805
C 0.6617 2.8974 2.4851
H 2.1337 -4.1754 -2.9329
C -1.0416 0.4050 2.6806
H 1.5086 -2.3640 0.6584
C 0.4465 -2.5477 0.4784
C 1.4057 -3.9678 -2.1482
H -2.0960 4.2441 -0.8870
H 1.8329 -0.1828 -0.2308
H -0.3919 -2.5760 -3.6888
H 1.9804 -1.9289 -1.8811
C -0.4721 2.6732 1.6602
N 1.1621 4.9213 1.4885
H -1.9796 -0.1265 2.8360
H 0.9594 -0.0555 1.9773
H -0.0275 5.5859 -0.0113
H 1.1224 0.3893 -1.7339
C 0.1322 4.7808 0.6959
H 0.1865 -3.5289 0.8726
H 0.9484 2.1759 3.2388
H -1.4442 -1.6695 1.0385
C -2.6078 2.3665 0.0057
H 1.8210 -4.3128 -1.2013
N -2.3552 1.3950 0.9203
C -0.2469 -0.7622 -0.5188
C -0.4081 -1.3429 0.9204

Rotational constants (GHz): 0.622, 0.188, 0.183

### CC(C)[C@H]1C[C@@H](CCc2nccc3cnncc23)[C@@H]1C, C17H23N3

43
CC(C)[C@H]1C[C@@H](CCc2nccc3cnncc23)[C@@H]1C C17H23N3
C -1.4070 1.7384 0.1972
C 0.5956 2.3938 -1.2036
H -1.9821 -3.0435 2.5311
H 2.1977 0.0920 -4.8490
C 0.4460 1.7268 -2.4548
H 1.7176 -3.2574 1.7972
C 0.3721 -0.1957 0.5619
C -0.2784 -2.6464 1.2415
C 2.8789 2.0825 -1.2974
H 3.7387 1.0081 -2.9375
C 1.0764 -3.2616 0.9132
C -0.1166 -1.1912 1.6374
N 1.7836 2.5716 -0.6602
C -0.9887 -3.4429 2.3289
H -2.1580 -0.6669 1.1463
C 1.3627 0.5275 -4.3139
H -0.4172 -3.4110 3.2590
H 0.5130 -1.1206 2.5317
H -2.3625 -0.9745 3.6328
H -1.1474 0.2791 3.8796
H -1.7078 1.9293 -2.7264
H -2.7158 0.6931 3.1871
N -0.9162 0.9007 -4.2719
H -0.8965 -2.6703 0.3365
C -0.5961 2.8802 -0.4307
H 1.5852 -2.7033 0.1269
H 3.8211 2.2681 -0.7996
H -1.0993 -4.4882 2.0399
H 0.9707 -4.2946 0.5814
H 0.0614 -0.5249 -0.4341
H 1.4290 0.0604 0.5382
C -1.3735 -0.3070 1.8222
N 0.1912 0.3700 -4.8725
C -1.9334 -0.0675 3.2072
H -1.8437 1.1126 -0.5863
H -1.2452 3.4706 -1.0809
H -2.2441 2.1797 0.7448
H -0.2215 3.5383 0.3518
C 2.8378 1.3921 -2.4805
H -0.1081 1.4563 1.8919
C -0.7860 1.5360 -3.1339
C -0.6141 0.8504 1.1343
C 1.5806 1.2097 -3.0868

Rotational constants (GHz): 0.504, 0.212, 0.194